Vibrations of C=CN(C)[C@@]1(C/C=N/c2ccccc2)c2nn[nH]c2C[C@@H]1N(C)C, C18H24N6, computed (gas phase, harmonic):

Frequencies (harmonic, cm-1): 24, 31, 45, 55, 77, 89, 102, 108, 123, 134, 151, 185, 220, 239, 244, 252, 271, 272, 286, 300, 316, 323, 327, 355, 384, 391, 410, 418, 430, 469, 478, 527, 570, 577, 594, 619, 626, 670, 696, 701, 708, 716, 755, 763, 771, 805, 810, 820, 852, 870, 911, 925, 941, 981, 984, 996, 1000, 1004, 1015, 1018, 1024, 1030, 1046, 1050, 1067, 1077, 1088, 1098, 1112, 1122, 1135, 1153, 1170, 1177, 1186, 1190, 1195, 1207, 1222, 1236, 1245, 1264, 1278, 1312, 1317, 1318, 1321, 1333, 1353, 1363, 1373, 1395, 1397, 1410, 1445, 1448, 1466, 1474, 1479, 1482, 1484, 1492, 1501, 1507, 1510, 1526, 1526, 1529, 1535, 1628, 1630, 1646, 1672, 1703, 2941, 2954, 3008, 3047, 3061, 3070, 3074, 3082, 3086, 3103, 3109, 3124, 3129, 3138, 3139, 3173, 3178, 3186, 3195, 3200, 3204, 3208, 3264, 3670
Zero-point energy: 254.5 kcal/mol
Entropy at 298.15 K (vibrations below 60 cm^-1 counted as 60): 646.9 J/(mol K)
Rotational constants (GHz): 0.432, 0.143, 0.133